**Calculated conformers (isolated molecules, atoms numbered as in the SMILES, hydrogens last, from a machine-learned potential, ±0.4 kJ/mol)**

NC[C@@H]1CC[C@H]2SCC[C@@H]2N1:

| conformer | shape | relative energy (kJ/mol) |
| --- | --- | --- |
| 1 | H12-N1-C2-C3 -165°; N1-C2-C3-C4 -177°; C2 on C3 equatorial; S7 on C6 equatorial; C9 on C10 equatorial | 0.0 |
| 2 | H12-N1-C2-C3 -90°; N1-C2-C3-C4 175°; C2 on C3 equatorial; S7 on C6 equatorial; C9 on C10 equatorial | 3.8 |
| 3 | H12-N1-C2-C3 -84°; N1-C2-C3-C4 64°; C2 on C3 equatorial; S7 on C6 equatorial; C9 on C10 equatorial | 5.4 |
| 4 | H12-N1-C2-C3 -69°; N1-C2-C3-C4 -180°; C2 on C3 equatorial; S7 on C6 equatorial; C9 on C10 equatorial | 6.5 |
| 5 | H12-N1-C2-C3 171°; N1-C2-C3-C4 -66°; C2 on C3 equatorial; S7 on C6 equatorial; C9 on C10 equatorial | 8.2 |

NC[C@@H]1CCC[C@@](B(O)O)(C(N)=O)[C@@H]1Oc1cc(Br)ccc1N:

| conformer | shape | relative energy (kJ/mol) |
| --- | --- | --- |
| 1 | H24-N1-C2-C3 -57°; N1-C2-C3-C4 -63°; C6-C7-B8-O9 -8°; C7-B8-O9-H35 -178°; C7-B8-O10-H36 -8°; C2 on C3 equatorial; B8 on C7 equatorial; C11 on C7 axial; O15 on C14 axial; hydrogen bond O10-H···O13 2.02 Å | 0.0 |
| 2 | H24-N1-C2-C3 -55°; N1-C2-C3-C4 -64°; C6-C7-B8-O9 -22°; C7-B8-O9-H35 -22°; C7-B8-O10-H36 1°; C2 on C3 equatorial; B8 on C7 equatorial; C11 on C7 axial; O15 on C14 axial; hydrogen bond O10-H···O13 2.01 Å | 2.8 |
| 3 | H24-N1-C2-C3 159°; N1-C2-C3-C4 46°; C6-C7-B8-O9 -166°; C7-B8-O9-H35 178°; C7-B8-O10-H36 -180°; C2 on C3 equatorial; B8 on C7 equatorial; C11 on C7 axial; O15 on C14 axial | 22.3 |
| 4 | H24-N1-C2-C3 68°; N1-C2-C3-C4 -60°; C6-C7-B8-O9 176°; C7-B8-O9-H35 164°; C7-B8-O10-H36 -174°; hydrogen bond N12-H···O9 2.04 Å | 28.7 |